# Geometry and vibrations, calculated (gas phase, Å, at the energy minimum)

## CNc1c(F)ccnc1/N=N/c1nnc(/C=N/O)[nH]1, C9H9FN8O

28
CNc1c(F)ccnc1/N=N/c1nnc(/C=N/O)[nH]1
C -0.735 -1.635 -0.271
C -1.999 -4.904 -0.868
H 0.339 -3.465 -0.172
F 1.607 4.846 0.385
N 2.229 0.825 0.944
N -0.523 -2.975 -0.339
C 1.087 1.278 0.430
H 4.059 1.333 1.721
N -2.619 -2.535 -0.806
C -1.726 -3.497 -0.676
N -0.410 3.006 -0.379
N -1.989 -1.347 -0.548
C -1.078 4.265 -0.079
C 0.769 2.639 0.211
N 0.047 0.400 0.070
C 3.144 1.715 1.291
H -0.579 5.099 -0.562
C 2.964 3.092 1.126
H 3.728 3.803 1.404
H -2.090 4.197 -0.467
O -1.473 -7.035 -0.933
N 0.345 -0.818 0.065
N -1.041 -5.734 -0.712
C 1.784 3.533 0.584
H -1.129 4.461 0.994
H -1.024 2.212 -0.487
H -3.005 -5.204 -1.137
H -0.679 -7.555 -0.788

Vibrational wavenumbers, cm⁻¹: 17, 43, 50, 71, 84, 102, 126, 138, 176, 187, 213, 231, 253, 282, 292, 337, 380, 410, 426, 435, 446, 470, 523, 564, 591, 607, 615, 627, 686, 719, 732, 737, 782, 836, 845, 847, 912, 951, 958, 1010, 1012, 1044, 1056, 1065, 1099, 1115, 1155, 1183, 1206, 1252, 1263, 1282, 1319, 1344, 1388, 1404, 1445, 1464, 1472, 1501, 1503, 1518, 1528, 1541, 1555, 1583, 1622, 1650, 1683, 3031, 3122, 3157, 3174, 3188, 3221, 3570, 3653, 3838
Zero-point energy: 526 kJ/mol
Entropy at 298.15 K (vibrations below 60 cm^-1 counted as 60): 556.9 J/(mol K)
Rotational constants (GHz): 1.108, 0.134, 0.120

## C1CS[C@H]2CNCS[C@@H]2C1, C7H13NS2

23
C1CS[C@H]2CNCS[C@@H]2C1
H 1.265 0.118 0.807
S -0.308 1.873 1.254
H -1.436 -0.136 -0.566
S 0.130 -1.909 -0.967
C -0.599 -0.557 -0.000
H 1.616 1.994 -0.784
H 1.979 0.713 -2.854
H -0.154 -0.559 -2.924
N -1.771 -0.260 2.213
C 0.425 0.545 0.250
C -1.125 -1.185 1.295
C 0.934 1.181 -1.039
C 0.710 -0.946 -2.380
H 0.084 1.631 -1.561
H -0.045 0.399 3.134
H 1.223 -1.656 -3.027
H -2.610 0.117 1.789
H -1.432 1.483 3.299
H -0.288 -1.651 1.821
C -0.908 0.818 2.617
H -1.832 -1.976 1.048
C 1.632 0.188 -1.961
H 2.510 -0.228 -1.463

Vibrational wavenumbers, cm⁻¹: 95, 124, 169, 260, 294, 316, 329, 338, 356, 371, 436, 494, 540, 691, 699, 753, 792, 822, 847, 863, 890, 914, 944, 996, 1034, 1041, 1085, 1097, 1134, 1153, 1178, 1179, 1196, 1228, 1262, 1283, 1303, 1320, 1324, 1355, 1377, 1381, 1387, 1389, 1471, 1472, 1485, 1491, 1496, 1504, 3019, 3022, 3030, 3033, 3037, 3041, 3056, 3077, 3086, 3096, 3108, 3127, 3522
Zero-point energy: 522 kJ/mol
Entropy at 298.15 K (vibrations below 60 cm^-1 counted as 60): 397.7 J/(mol K)
Rotational constants (GHz): 1.690, 0.807, 0.576

## CN(C)[C@H](N)OCc1ccccc1, C10H16N2O

29
CN(C)[C@H](N)OCc1ccccc1
H 2.323 0.245 1.313
H -1.089 -0.115 0.335
H -1.425 3.361 1.471
C 1.294 -0.100 1.231
H 0.366 -2.620 1.665
H 0.920 -4.144 -2.301
H 1.815 -1.948 -3.010
H -1.038 1.638 2.659
O 0.558 1.038 0.797
C -0.846 0.843 0.806
C 0.594 -3.524 -0.273
H -0.118 1.896 -1.641
H -1.784 3.907 -0.159
C 1.600 -1.060 -1.071
H -1.386 0.659 -1.702
H 0.197 -4.480 0.040
C -1.168 1.685 -1.408
H 0.949 -0.417 2.216
N -1.286 0.783 2.178
C 0.692 -2.479 0.642
H -1.796 2.353 -1.995
C 0.996 -3.335 -1.589
H -2.292 0.687 2.206
N -1.474 1.862 0.003
H 1.984 -0.096 -1.378
C -1.171 3.221 0.423
H -0.117 3.484 0.277
C 1.500 -2.098 -1.987
C 1.199 -1.243 0.254

Vibrational wavenumbers, cm⁻¹: 24, 28, 53, 87, 159, 193, 222, 237, 252, 257, 331, 343, 390, 396, 410, 470, 488, 559, 598, 627, 651, 712, 761, 811, 830, 862, 899, 932, 944, 990, 1007, 1018, 1023, 1048, 1061, 1073, 1086, 1106, 1118, 1145, 1173, 1194, 1196, 1213, 1238, 1274, 1293, 1325, 1337, 1358, 1389, 1414, 1437, 1442, 1475, 1487, 1490, 1505, 1506, 1510, 1525, 1532, 1635, 1644, 1654, 2987, 2999, 3032, 3050, 3078, 3088, 3104, 3120, 3124, 3172, 3176, 3187, 3196, 3207, 3509, 3602
Zero-point energy: 664 kJ/mol
Entropy at 298.15 K (vibrations below 60 cm^-1 counted as 60): 473.5 J/(mol K)
Rotational constants (GHz): 1.523, 0.473, 0.423

## Fc1ccc(/C=C/[C@H]2C[C@@H]2Br)cc1, C11H10BrF

23
Fc1ccc(/C=C/[C@H]2C[C@@H]2Br)cc1
C 0.236 -1.156 1.688
H 0.652 -2.304 3.467
C 0.425 -1.334 3.050
C -0.641 -0.323 -2.655
H -1.462 -0.850 -3.124
H -0.457 -1.646 -0.936
C -0.129 1.190 2.035
H -0.317 1.383 -0.570
H 0.327 -2.011 1.033
C 0.330 -0.233 3.885
H 1.544 -0.221 -3.066
F 0.518 -0.403 5.203
C -0.053 0.107 1.156
C 0.572 -0.177 -3.530
C 0.058 1.032 3.403
H -0.344 2.175 1.641
Br 0.587 -0.976 -5.264
C -0.452 -0.597 -1.213
C -0.299 1.008 -3.275
C -0.275 0.340 -0.275
H -0.928 1.343 -4.085
H -0.002 1.866 4.086
H 0.109 1.789 -2.652

Vibrational wavenumbers, cm⁻¹: 19, 37, 58, 94, 163, 169, 190, 282, 327, 373, 397, 422, 436, 479, 523, 589, 621, 646, 721, 790, 816, 826, 848, 860, 872, 917, 937, 956, 975, 989, 1006, 1032, 1070, 1081, 1105, 1114, 1134, 1179, 1226, 1235, 1263, 1270, 1299, 1323, 1336, 1352, 1411, 1447, 1487, 1552, 1637, 1656, 1705, 3147, 3152, 3154, 3163, 3182, 3195, 3207, 3216, 3217, 3245
Zero-point energy: 467 kJ/mol
Entropy at 298.15 K (vibrations below 60 cm^-1 counted as 60): 466.2 J/(mol K)
Rotational constants (GHz): 2.675, 0.147, 0.142

## Fc1ccc(/C=C\[C@H]2C[C@H]2Br)cc1, C11H10BrF

23
Fc1ccc(/C=C\[C@H]2C[C@H]2Br)cc1
C -0.441 1.329 -2.676
H 0.095 3.410 -2.203
H -1.685 3.036 -2.029
C -0.302 1.486 -1.183
H 1.725 2.226 -0.841
C -0.167 -1.329 0.152
H -1.489 -3.037 0.058
C 0.715 -0.827 2.328
C 0.629 -0.518 0.967
C 0.005 -1.888 2.875
Br 1.105 1.034 -3.755
C -0.880 -2.399 0.681
H -1.282 0.770 -3.055
C -0.785 -2.652 2.037
H -1.104 1.029 -0.618
F -1.472 -3.684 2.555
H 0.061 -2.128 3.927
C 1.404 0.611 0.431
C -0.672 2.663 -2.057
H 1.344 -0.223 2.969
H -0.204 -1.142 -0.912
H 2.379 0.766 0.878
C 1.022 1.464 -0.530

Vibrational wavenumbers, cm⁻¹: 15, 37, 73, 104, 160, 210, 259, 307, 334, 380, 415, 425, 458, 499, 562, 613, 631, 667, 723, 740, 779, 824, 833, 840, 854, 882, 927, 964, 982, 985, 1013, 1034, 1068, 1072, 1113, 1127, 1152, 1178, 1211, 1224, 1264, 1269, 1296, 1318, 1332, 1353, 1434, 1461, 1485, 1552, 1633, 1656, 1691, 3144, 3153, 3166, 3176, 3184, 3195, 3204, 3215, 3216, 3238
Zero-point energy: 468 kJ/mol
Entropy at 298.15 K (vibrations below 60 cm^-1 counted as 60): 457.2 J/(mol K)
Rotational constants (GHz): 1.399, 0.226, 0.215

## Cc1ccc(CC(=O)[C@H](O)[S@@](C)=O)cc1, C11H14O3S

29
Cc1ccc(CC(=O)[C@H](O)[S@@](C)=O)cc1
C -0.776 -2.732 0.689
H 0.777 -1.093 -2.719
C -0.589 1.787 -1.288
C -0.406 -3.054 3.161
H -2.021 2.078 -2.481
H 0.217 3.593 0.730
H 1.664 0.166 -1.821
O -1.105 0.497 -3.174
C 0.449 -1.082 -0.583
O -1.745 2.467 -1.634
H -0.591 1.473 -0.241
H -0.238 -2.393 4.008
C -0.495 -2.106 -0.519
C 0.231 4.104 -0.231
C 0.813 -1.324 1.791
H -0.760 4.440 -0.523
C -0.368 0.598 -2.215
H 1.329 -1.012 2.690
O 2.031 2.286 -0.857
C 0.725 -0.384 -1.895
S 0.847 2.953 -1.460
C -0.125 -2.353 1.862
H 1.821 0.114 0.546
H 0.931 4.935 -0.207
H -1.512 -3.525 0.721
H 0.246 -3.920 3.282
H -1.435 -3.407 3.200
C 1.099 -0.692 0.585
H -1.014 -2.413 -1.419

Vibrational wavenumbers, cm⁻¹: 27, 30, 43, 46, 66, 100, 140, 152, 207, 228, 256, 285, 294, 335, 342, 370, 378, 414, 417, 471, 511, 567, 589, 650, 655, 705, 730, 746, 807, 831, 847, 863, 876, 948, 957, 971, 981, 996, 1012, 1042, 1065, 1093, 1108, 1134, 1160, 1190, 1206, 1223, 1244, 1255, 1306, 1319, 1329, 1336, 1355, 1418, 1436, 1448, 1461, 1468, 1469, 1497, 1502, 1555, 1623, 1663, 1753, 3039, 3048, 3059, 3060, 3106, 3127, 3128, 3155, 3167, 3170, 3171, 3183, 3186, 3645
Zero-point energy: 609 kJ/mol
Entropy at 298.15 K (vibrations below 60 cm^-1 counted as 60): 531.7 J/(mol K)
Rotational constants (GHz): 0.921, 0.310, 0.275